# Electron affinities of radicals, computed (gas phase, 298.15 K, from a machine-learned potential, ±0.5 kcal/mol)

radical: anion | electron affinity (kcal/mol)
[O]CC(Br)C1CC1: [O-]CC(Br)C1CC1 | 55.4
[O]CC(Br)C1CCC1: [O-]CC(Br)C1CCC1 | 55.6
CC(C)C(C[O])CO: CC(C)C(C[O-])CO | 60.1
C=C(C)C(C[O])CO: C=C(C)C(C[O-])CO | 61.0
CP(C)C(C[O])CO: CP(C)C(C[O-])CO | 63.0
[O]CC(Br)C(F)F: [O-]CC(Br)C(F)F | 64.2